**Deprotonation enthalpies (calculated, gas phase, 298.15 K, ±2 kJ/mol)**

**ClCc1ccc(Oc2ccccc2)[nH]1**

ion formed: atom; deprotonation enthalpy (kJ/mol)
ClCc1ccc(Oc2ccccc2)[n-]1: N; 1416.5

**CCSCCO**

CCSCC[O-]: O; 1551.9

**NS(=O)(=O)c1cn[nH]n1**

NS(=O)(=O)c1cn[n-]n1: N; 1356.4
[NH-]S(=O)(=O)c1cn[nH]n1: N; 1416.0

**CS(=O)(=O)c1cccc(C(=O)O)c1**

CS(=O)(=O)c1cccc(C(=O)[O-])c1: O; 1383.8
[CH2-]S(=O)(=O)c1cccc(C(=O)O)c1: C; 1500.1

**CSc1nc2ccc(S(C)(=O)=O)cc2[nH]1**

CSc1nc2ccc(S(C)(=O)=O)cc2[n-]1: N; 1361.9
[CH2-]S(=O)(=O)c1ccc2nc(SC)[nH]c2c1: C; 1521.8

**O=C(C=CCO)[N+](=O)[O-]**

O=C(C=CC[O-])[N+](=O)[O-]: O; 1472.0